Proton affinities, calculated (isolated molecules, 298.15 K, ±3 kJ/mol)

CN(N)c1ccccc1C(O)(OC(F)(F)F)C(=O)O

| ion formed | atom | proton affinity (kJ/mol) |
| --- | --- | --- |
| C[NH+](N)c1ccccc1C(O)(OC(F)(F)F)C(=O)O | N | 942.6 |
| CN([NH3+])c1ccccc1C(O)(OC(F)(F)F)C(=O)O | N | 924.6 |

CN(N)c1ccn[nH]1

| ion formed | atom | proton affinity (kJ/mol) |
| --- | --- | --- |
| CN(N)c1cc[nH+][nH]1 | N | 958.2 |
| C[NH+](N)c1ccn[nH]1 | N | 864.5 |
| CN([NH3+])c1ccn[nH]1 | N | 859.0 |

CN(N)c1nnsc1Br

| ion formed | atom | proton affinity (kJ/mol) |
| --- | --- | --- |
| CN(N)c1[nH+]nsc1Br | N | 910.6 |
| CN([NH3+])c1nnsc1Br | N | 880.4 |
| C[NH+](N)c1nnsc1Br | N | 879.1 |
| CN(N)c1n[nH+]sc1Br | N | 874.9 |

CN(NCc1cnsc1O)c1cc(S(C)(=O)=O)cc(Cl)n1

| ion formed | atom | proton affinity (kJ/mol) |
| --- | --- | --- |
| CN(NCc1c[nH+]sc1O)c1cc(S(C)(=O)=O)cc(Cl)n1 | N | 942.7 |
| CN(NCc1cnsc1O)c1cc(S(C)(=O)=O)cc(Cl)[nH+]1 | N | 940.1 |
| CN([NH2+]Cc1cnsc1O)c1cc(S(C)(=O)=O)cc(Cl)n1 | N | 907.5 |
| C[NH+](NCc1cnsc1O)c1cc(S(C)(=O)=O)cc(Cl)n1 | N | 889.9 |
| CN(NCc1cnsc1O)c1cc(S(C)(=O)=[OH+])cc(Cl)n1 | O | 840.9 |

CN(O)C1(O)NC(P(C)C)Cc2c[nH]nc21

| ion formed | atom | proton affinity (kJ/mol) |
| --- | --- | --- |
| CN(O)C1(O)NC([PH+](C)C)Cc2c[nH]nc21 | P | 971.7 |
| C[NH+](O)C1(O)NC(P(C)C)Cc2c[nH]nc21 | N | 970.5 |
| CN(O)C1(O)[NH2+]C(P(C)C)Cc2c[nH]nc21 | N | 967.3 |
| CN(O)C1(O)NC(P(C)C)Cc2c[nH][nH+]c21 | N | 940.2 |

CN(O)C1C(Cl)CC1Br

| ion formed | atom | proton affinity (kJ/mol) |
| --- | --- | --- |
| C[NH+](O)C1C(Cl)CC1Br | N | 895.6 |
| CN([OH2+])C1C(Cl)CC1Br | O | 790.0 |

CN(O)c1cc(N(C)c2cccc(C(F)(F)F)c2)cn1C(N)=O

| ion formed | atom | proton affinity (kJ/mol) |
| --- | --- | --- |
| CN(c1cccc(C(F)(F)F)c1)c1cc([NH+](C)O)n(C(N)=O)c1 | N | 928.9 |
| CN(O)c1cc(N(C)c2cccc(C(F)(F)F)c2)cn1C(N)=[OH+] | O | 922.2 |
| CN(O)c1cc([NH+](C)c2cccc(C(F)(F)F)c2)cn1C(N)=O | N | 919.0 |